Geometry of C=CCC(=O)C(=O)P(C)C, C7H11O2P, computed (gas phase, Å, at the energy minimum)

21
C7H11O2P
O -1.069 -0.233 2.195
C 2.836 -0.873 -0.285
H 2.358 -0.643 -1.237
C -1.632 1.617 0.755
P 1.619 -1.090 1.065
H -2.944 0.337 -0.479
H -1.054 2.522 0.581
H 3.418 -1.789 -0.380
C 0.699 0.491 0.783
H -0.890 2.166 -1.832
H 0.942 -3.221 0.174
C -2.160 1.082 -0.550
H 3.511 -0.060 -0.027
H 0.093 -1.928 -0.690
C 0.433 -2.265 0.289
H -2.080 1.009 -2.651
H -2.438 1.806 1.460
H -0.420 -2.406 0.947
C -0.731 0.563 1.349
C -1.684 1.438 -1.742
O 1.193 1.476 0.275

Rotational constants (GHz): 1.673, 0.779, 0.706